Conformers (calculated, isolated molecules, atoms numbered as in the SMILES, hydrogens last, ±0.4 kJ/mol):

**CC(=O)[C@H]1CC=CC(=O)C1**

conformer: shape, ΔE (kJ/mol)
1: C1-C2-C4-C5 168°, 0.0
2: C1-C2-C4-C5 -166°, 0.9
3: C1-C2-C4-C5 82°, 1.6
4: C1-C2-C4-C5 -87°, 5.7
5: C1-C2-C4-C5 75°, 6.8

**CC(=O)C[C@H]1CC=CC(=O)C1**

1: C1-C2-C4-C5 -174°; C2-C4-C5-C6 68°, 0.0
2: C1-C2-C4-C5 -177°; C2-C4-C5-C6 72°, 1.2
3: C1-C2-C4-C5 167°; C2-C4-C5-C6 168°, 2.3
4: C1-C2-C4-C5 -176°; C2-C4-C5-C6 -65°, 4.1
5: C1-C2-C4-C5 84°; C2-C4-C5-C6 61°, 4.2

**CC(=O)N[C@H]1CC=CC(=O)C1**

1: C1-C2-N4-C5 -179°; C2-N4-C5-C6 74°, 0.0
2: C1-C2-N4-C5 -178°; C2-N4-C5-C6 76°, 1.1
3: C1-C2-N4-C5 -177°; C2-N4-C5-C6 -64°, 4.0
4: C1-C2-N4-C5 13°; C2-N4-C5-C6 87°, 13.9
5: C1-C2-N4-C5 -9°; C2-N4-C5-C6 151°, 17.3

**CC(C)[C@H]1CC=CC(=O)C1**

1: C1-C2-C4-C5 179°, 0.0
2: C1-C2-C4-C5 62°, 0.8
3: C1-C2-C4-C5 60°, 3.9
4: C1-C2-C4-C5 -63°, 8.9

**COC(=O)[C@H]1CC=CC(=O)C1**

1: C1-O2-C3-O4 -1°; O2-C3-C5-C6 166°, 0.0
2: C1-O2-C3-O4 1°; O2-C3-C5-C6 75°, 0.9
3: C1-O2-C3-O4 0°; O2-C3-C5-C6 -157°, 2.2
4: C1-O2-C3-O4 0°; O2-C3-C5-C6 -145°, 2.2
5: C1-O2-C3-O4 0°; O2-C3-C5-C6 -75°, 4.0

**CP(C)[C@H]1CC=CC(=O)C1**

1: C1-P2-C4-C5 68°, 0.0
2: C1-P2-C4-C5 -82°, 3.2
3: C1-P2-C4-C5 72°, 6.3
4: C1-P2-C4-C5 168°, 9.6